Calculated geometry and vibrations (isolated molecules, Å, at the energy minimum):

CC(=O)N[C@H]1N[C@H]1[C@@H]1CO1, C6H10N2O2:

20
CC(=O)N[C@H]1N[C@H]1[C@@H]1CO1 C6H10N2O2
H 0.41 0.49 2.15
C 1.71 -0.02 0.48
C 0.30 2.12 0.68
C -1.23 -1.26 -0.14
N 1.92 0.29 -0.94
H 0.47 2.32 -0.37
O -0.97 -1.91 0.86
N -0.26 -0.74 -0.93
H -0.48 -0.11 -1.68
H -0.60 2.54 1.12
H -3.18 -1.90 -0.68
C 1.12 -0.87 -0.58
H 1.53 -1.86 -0.71
C -2.65 -0.96 -0.56
H -2.71 -0.40 -1.49
O 1.47 2.21 1.50
C 0.89 0.92 1.27
H -3.13 -0.40 0.23
H 2.84 0.01 -1.24
H 2.55 -0.45 1.02

Harmonic vibrations (cm^-1): 16, 31, 65, 86, 153, 180, 247, 336, 375, 407, 446, 563, 590, 621, 680, 818, 852, 863, 905, 941, 970, 997, 1023, 1041, 1060, 1080, 1120, 1152, 1163, 1178, 1196, 1250, 1260, 1284, 1298, 1402, 1410, 1447, 1480, 1482, 1494, 1528, 1536, 1750, 3059, 3116, 3144, 3146, 3150, 3156, 3168, 3218, 3547, 3655
Zero-point energy: 431.5 kJ/mol
Entropy at 298.15 K (vibrations below 60 cm^-1 counted as 60): 425.2 J/(mol K)
Rotational constants (GHz): 2.176, 0.946, 0.818

CC(=O)N[C@H]1N[C@@H]1[C@H]1CO1, C6H10N2O2:

20
CC(=O)N[C@H]1N[C@@H]1[C@H]1CO1 C6H10N2O2
H -2.46 0.42 -2.33
N 1.07 0.63 0.73
C -0.71 0.70 -1.04
H 3.29 -1.25 2.04
H 1.61 1.48 0.80
O -2.97 0.05 -0.32
C -0.30 0.75 0.38
C 3.12 -0.60 1.18
H -1.73 -1.68 -0.17
N -0.64 1.99 -0.31
H 0.07 0.59 -1.78
C -2.03 0.11 -1.39
H 3.65 -1.03 0.33
C 1.65 -0.59 0.86
H -3.14 -1.80 -1.36
H 3.52 0.39 1.39
H -1.00 0.36 1.11
O 1.00 -1.61 0.73
H -1.58 2.26 -0.03
C -2.42 -1.18 -0.83

Harmonic vibrations (cm^-1): 36, 49, 66, 82, 133, 197, 234, 340, 373, 409, 432, 519, 592, 625, 666, 782, 861, 900, 910, 961, 984, 1003, 1027, 1046, 1061, 1104, 1128, 1150, 1171, 1180, 1200, 1261, 1273, 1279, 1304, 1363, 1405, 1430, 1478, 1485, 1498, 1532, 1541, 1738, 3059, 3115, 3139, 3141, 3153, 3169, 3181, 3220, 3508, 3655
Zero-point energy: 431.5 kJ/mol
Entropy at 298.15 K (vibrations below 60 cm^-1 counted as 60): 427.1 J/(mol K)
Rotational constants (GHz): 2.764, 0.808, 0.679

CC(=O)N[C@H]1N[C@@H]1CC(=O)O, C6H10N2O3:

21
CC(=O)N[C@H]1N[C@@H]1CC(=O)O C6H10N2O3
H -1.09 -0.51 -0.63
H 0.81 1.18 1.11
C 1.91 -3.03 1.02
O -1.16 2.64 -2.64
H -0.18 -1.70 1.78
H 0.70 2.16 -1.17
O 1.66 -1.46 -0.77
H -2.09 0.91 0.84
H 1.88 -3.91 0.39
H 1.43 -3.26 1.97
N -1.24 0.57 1.26
C -1.40 2.10 -1.43
H -1.99 2.60 -3.13
C -0.57 -0.29 0.29
H -0.23 3.14 -0.06
C -0.19 2.17 -0.54
H 2.95 -2.77 1.18
N 0.12 -1.39 0.87
O -2.49 1.67 -1.13
C -0.08 1.09 0.50
C 1.24 -1.90 0.29

Harmonic vibrations (cm^-1): 18, 22, 44, 60, 77, 128, 192, 269, 325, 339, 381, 412, 494, 526, 552, 625, 644, 673, 734, 802, 856, 913, 954, 980, 1012, 1024, 1060, 1062, 1114, 1158, 1167, 1217, 1255, 1273, 1291, 1311, 1336, 1374, 1405, 1436, 1470, 1480, 1484, 1498, 1539, 1744, 1802, 3042, 3059, 3112, 3144, 3148, 3160, 3169, 3516, 3655, 3761
Zero-point energy: 444.4 kJ/mol
Entropy at 298.15 K (vibrations below 60 cm^-1 counted as 60): 457.8 J/(mol K)
Rotational constants (GHz): 2.415, 0.545, 0.494